# Bond dissociation enthalpies (calculated, gas phase, 298.15 K, some bonds left out, ±2 kJ/mol)

## C=CCC(=O)c1cccc(C(F)(F)F)c1

bond  radicals formed                                       bond dissociation enthalpy (kJ/mol)
C-C   vinyl radical, [CH]=C + [CH2]C(=O)c1cccc(C(F)(F)F)c1  394
C-C   allyl radical, [CH2]C=C + O=[C]c1cccc(C(F)(F)F)c1     291
C-C   C=CC[C]=O + FC(F)(F)c1c[c]ccc1                        408
C-C   C=CCC(=O)c1c[c]ccc1 + F[C](F)F                        460
C-F   C=CCC(=O)c1cccc([C](F)F)c1 + fluorine atom, [F]       498
C-H   [CH]=CCC(=O)c1cccc(C(F)(F)F)c1 + hydrogen atom, [H]   465
C-H   C=[C]CC(=O)c1cccc(C(F)(F)F)c1 + hydrogen atom, [H]    452
C-H   C=C[CH]C(=O)c1cccc(C(F)(F)F)c1 + hydrogen atom, [H]   336
C-H   C=CCC(=O)c1[c]ccc(C(F)(F)F)c1 + hydrogen atom, [H]    470
C-H   C=CCC(=O)c1c[c]cc(C(F)(F)F)c1 + hydrogen atom, [H]    474
C-H   C=CCC(=O)c1cc[c]c(C(F)(F)F)c1 + hydrogen atom, [H]    478
C-H   C=CCC(=O)c1[c]c(C(F)(F)F)ccc1 + hydrogen atom, [H]    472

## COC(=O)CC(O)C(O)OC(F)(F)F

bond  radicals formed                                     bond dissociation enthalpy (kJ/mol)
C-O   methyl radical, [CH3] + [O]C(=O)CC(O)C(O)OC(F)(F)F  380
C-O   methoxy radical, C[O] + O=[C]CC(O)C(O)OC(F)(F)F     429
C-C   CO[C]=O + [CH2]C(O)C(O)OC(F)(F)F                    401
C-C   [CH2]C(=O)OC + O[CH]C(O)OC(F)(F)F                   362
C-O   COC(=O)C[CH]C(O)OC(F)(F)F + hydroxyl radical, [OH]  405
C-C   COC(=O)C[CH]O + O[CH]OC(F)(F)F                      371
C-O   COC(=O)CC(O)[CH]OC(F)(F)F + hydroxyl radical, [OH]  431
C-O   COC(=O)CC(O)[CH]O + [O]C(F)(F)F                     420
C-O   COC(=O)CC(O)C([O])O + F[C](F)F                      432
C-F   COC(=O)CC(O)C(O)O[C](F)F + fluorine atom, [F]       534
C-H   [CH2]OC(=O)CC(O)C(O)OC(F)(F)F + hydrogen atom, [H]  421
C-H   COC(=O)[CH]C(O)C(O)OC(F)(F)F + hydrogen atom, [H]   403
C-H   COC(=O)C[C](O)C(O)OC(F)(F)F + hydrogen atom, [H]    395
O-H   COC(=O)CC([O])C(O)OC(F)(F)F + hydrogen atom, [H]    459
C-H   COC(=O)CC(O)[C](O)OC(F)(F)F + hydrogen atom, [H]    412
O-H   COC(=O)CC(O)C([O])OC(F)(F)F + hydrogen atom, [H]    456

## FC(F)(F)Oc1ccc[nH]1

bond  radicals formed                             bond dissociation enthalpy (kJ/mol)
C-F   fluorine atom, [F] + F[C](F)Oc1ccc[nH]1     537
C-O   F[C](F)F + [O]c1ccc[nH]1                    263
C-O   [O]C(F)(F)F + [c]1ccc[nH]1                  482
C-H   FC(F)(F)Oc1[c]cc[nH]1 + hydrogen atom, [H]  506
C-H   FC(F)(F)Oc1c[c]c[nH]1 + hydrogen atom, [H]  501
C-H   FC(F)(F)Oc1cc[c][nH]1 + hydrogen atom, [H]  503
N-H   FC(F)(F)OC1=CC=C[N]1 + hydrogen atom, [H]   364

## CSc1cc(N)c(C#N)o1

bond  radicals formed                             bond dissociation enthalpy (kJ/mol)
C-S   methyl radical, [CH3] + N#Cc1oc([S])cc1N    255
C-S   C[S] + N#Cc1o[c]cc1N                        392
C-N   CSc1c[c]c(C#N)o1 + amino radical, [NH2]     466
C-C   CSc1cc(N)[c]o1 + [C]#N                      576
C-H   [CH2]Sc1cc(N)c(C#N)o1 + hydrogen atom, [H]  401
C-H   CSc1[c]c(N)c(C#N)o1 + hydrogen atom, [H]    506
N-H   CSc1cc([NH])c(C#N)o1 + hydrogen atom, [H]   377

## C#CC1CCCC(S)C1

bond  radicals formed                          bond dissociation enthalpy (kJ/mol)
C-C   [C]#C + SC1C[CH]CCC1                     519
C-S   C#CC1C[CH]CCC1 + sulfanyl radical, [SH]  313
C-H   [C]#CC1CCCC(S)C1 + hydrogen atom, [H]    556
C-H   C#C[C]1CCCC(S)C1 + hydrogen atom, [H]    365
C-H   C#CC1[CH]CCC(S)C1 + hydrogen atom, [H]   421
C-H   C#CC1C[CH]CC(S)C1 + hydrogen atom, [H]   415
C-H   C#CC1CC[CH]C(S)C1 + hydrogen atom, [H]   417
C-H   C#CC1CCC[C](S)C1 + hydrogen atom, [H]    390
S-H   C#CC1CCCC([S])C1 + hydrogen atom, [H]    367
C-H   C#CC1[CH]C(S)CCC1 + hydrogen atom, [H]   419

## CC(=O)NCCc1cccc(F)c1

bond  radicals formed                                bond dissociation enthalpy (kJ/mol)
C-C   methyl radical, [CH3] + O=[C]NCCc1cccc(F)c1    371
C-N   acetyl radical, C[C]=O + [NH]CCc1cccc(F)c1     407
C-N   CC([NH])=O + [CH2]Cc1cccc(F)c1                 407
C-C   [CH2]NC(C)=O + [CH2]c1cccc(F)c1                303
C-C   [CH2]CNC(C)=O + Fc1c[c]ccc1                    439
C-F   CC(=O)NCCc1c[c]ccc1 + fluorine atom, [F]       529
C-H   [CH2]C(=O)NCCc1cccc(F)c1 + hydrogen atom, [H]  412
N-H   CC(=O)[N]CCc1cccc(F)c1 + hydrogen atom, [H]    453
C-H   CC(=O)N[CH]Cc1cccc(F)c1 + hydrogen atom, [H]   392
C-H   CC(=O)NC[CH]c1cccc(F)c1 + hydrogen atom, [H]   374
C-H   CC(=O)NCCc1[c]ccc(F)c1 + hydrogen atom, [H]    475
C-H   CC(=O)NCCc1c[c]cc(F)c1 + hydrogen atom, [H]    472
C-H   CC(=O)NCCc1cc[c]c(F)c1 + hydrogen atom, [H]    483
C-H   CC(=O)NCCc1[c]c(F)ccc1 + hydrogen atom, [H]    481

## CC(C)(C)C(O)C(=O)OCC=O

bond  radicals formed                                   bond dissociation enthalpy (kJ/mol)
C-C   methyl radical, [CH3] + C[C](C)C(O)C(=O)OCC=O     362
C-C   tert-butyl radical, C[C](C)C + O=CCOC(=O)[CH]O    306
C-O   CC(C)(C)[CH]C(=O)OCC=O + hydroxyl radical, [OH]   380
C-C   CC(C)(C)[CH]O + O=[C]OCC=O                        387
C-O   CC(C)(C)C(O)[C]=O + [O]CC=O                       421
C-C   [CH2]OC(=O)C(O)C(C)(C)C + formyl radical, [CH]=O  343
C-H   [CH2]C(C)(C)C(O)C(=O)OCC=O + hydrogen atom, [H]   428
C-H   CC(C)(C)[C](O)C(=O)OCC=O + hydrogen atom, [H]     359
O-H   CC(C)(C)C([O])C(=O)OCC=O + hydrogen atom, [H]     454
C-H   CC(C)(C)C(O)C(=O)O[CH]C=O + hydrogen atom, [H]    378
C-H   CC(C)(C)C(O)C(=O)OC[C]=O + hydrogen atom, [H]     376

## COC(=O)c1cccc(CN)c1OC(C)=O

bond  radicals formed                                       bond dissociation enthalpy (kJ/mol)
C-O   methyl radical, [CH3] + CC(=O)Oc1c(CN)cccc1C([O])=O   366
C-O   methoxy radical, C[O] + CC(=O)Oc1c([C]=O)cccc1CN      417
C-C   CO[C]=O + CC(=O)Oc1[c]cccc1CN                         451
C-C   COC(=O)c1ccc[c]c1OC(C)=O + [CH2]N                     413
C-N   [CH2]c1cccc(C(=O)OC)c1OC(C)=O + amino radical, [NH2]  313
C-O   COC(=O)c1[c]c(CN)ccc1 + CC([O])=O                     421
C-O   COC(=O)c1cccc(CN)c1[O] + acetyl radical, C[C]=O       328
C-C   COC(=O)c1cccc(CN)c1O[C]=O + methyl radical, [CH3]     403
C-H   [CH2]OC(=O)c1cccc(CN)c1OC(C)=O + hydrogen atom, [H]   416
C-H   COC(=O)c1[c]ccc(CN)c1OC(C)=O + hydrogen atom, [H]     476
C-H   COC(=O)c1c[c]cc(CN)c1OC(C)=O + hydrogen atom, [H]     474
C-H   COC(=O)c1cc[c]c(CN)c1OC(C)=O + hydrogen atom, [H]     471
C-H   COC(=O)c1cccc([CH]N)c1OC(C)=O + hydrogen atom, [H]    340
N-H   COC(=O)c1cccc(C[NH])c1OC(C)=O + hydrogen atom, [H]    420
C-H   [CH2]C(=O)Oc1c(CN)cccc1C(=O)OC + hydrogen atom, [H]   416